**Conformers (calculated, isolated molecules, atoms numbered as in the SMILES, hydrogens last, from a machine-learned potential, ±0.4 kJ/mol)**

**N#C/C=C\C=C/C1CC1**

conformer: shape, relative energy (kJ/mol)
1: C3-C4-C5-C6 -180°; C5-C6-C7-C8 -146°, 0.00
2: C3-C4-C5-C6 180°; C5-C6-C7-C8 148°, 9.78
3: C3-C4-C5-C6 -49°; C5-C6-C7-C8 -153°, 14.11
4: C3-C4-C5-C6 -180°; C5-C6-C7-C8 36°, 14.37
5: C3-C4-C5-C6 45°; C5-C6-C7-C8 115°, 20.79

**N#C/C=C\C=C\C1CC1**

1: C3-C4-C5-C6 179°; C5-C6-C7-C8 10°, 0.00
2: C3-C4-C5-C6 34°; C5-C6-C7-C8 18°, 15.20
3: C3-C4-C5-C6 1°; C5-C6-C7-C8 -83°, 16.12
4: C3-C4-C5-C6 -19°; C5-C6-C7-C8 14°, 16.42